**Reaction enthalpies from bond strengths (computed, isolated molecules, 298.15 K, bond dissociation enthalpies in kcal/mol, ±0.5 kcal/mol)**

O=C(O)C1(F)CO1 + C (methane) -> CC1(F)CO1 + O=CO (formic acid); broken C-C in O=C(O)C1(F)CO1 93.9, C-H in C (methane) 104.7; formed C-C in CC1(F)CO1 101.3, C-H in O=CO (formic acid) 98.4; ΔH 198.6 - 199.7 = -1.1 kcal/mol